Conformers, computed (gas phase, atoms numbered as in the SMILES, hydrogens last, ±0.4 kJ/mol)

CN[C@H](N)[C@H]1C[C@H](O[C@@H](C)N)[C@@]1(C(N)=O)P(C)C

conformer	shape	energy above the lowest (kJ/mol)
1	C1-N2-C3-N4 -79°; N2-C3-N4-H24 179°; N2-C3-C5-C6 179°; C6-C7-O8-C9 95°; C7-O8-C9-C10 171°; hydrogen bond N14-H···O8 1.94 Å	0.0
2	C1-N2-C3-N4 44°; N2-C3-N4-H24 73°; N2-C3-C5-C6 175°; C6-C7-O8-C9 162°; C7-O8-C9-C10 -12°; hydrogen bond N11-H···O15 2.05 Å; hydrogen bond N14-H···N2 2.01 Å	4.0
3	C1-N2-C3-N4 -139°; N2-C3-N4-H24 -46°; N2-C3-C5-C6 -44°; C6-C7-O8-C9 159°; C7-O8-C9-C10 168°; hydrogen bond N14-H···N4 2.05 Å	7.0
4	C1-N2-C3-N4 -72°; N2-C3-N4-H24 54°; N2-C3-C5-C6 173°; C6-C7-O8-C9 157°; C7-O8-C9-C10 -1°; hydrogen bond N11-H···O15 2.09 Å; hydrogen bond N14-H···N2 2.01 Å	12.4
5	C1-N2-C3-N4 -155°; N2-C3-N4-H24 -72°; N2-C3-C5-C6 -55°; C6-C7-O8-C9 97°; C7-O8-C9-C10 172°; hydrogen bond N14-H···O8 1.93 Å	15.3

CN[C@H](N)[C@@H]1C[C@H](O[C@H](C)N)[C@@]1(C(N)=O)P(C)C

conformer	shape	energy above the lowest (kJ/mol)
1	C1-N2-C3-N4 -69°; N2-C3-N4-H24 169°; N2-C3-C5-C6 -62°; C6-C7-O8-C9 93°; C7-O8-C9-C10 -77°; hydrogen bond N4-H···O15 2.10 Å; hydrogen bond N14-H···O8 1.86 Å	0.0
2	C1-N2-C3-N4 -61°; N2-C3-N4-H24 -43°; N2-C3-C5-C6 176°; C6-C7-O8-C9 73°; C7-O8-C9-C10 -169°; hydrogen bond N2-H···O15 2.22 Å; hydrogen bond N4-H···O15 2.12 Å; hydrogen bond N14-H···O8 1.85 Å	1.2
3	C1-N2-C3-N4 -168°; N2-C3-N4-H24 67°; N2-C3-C5-C6 174°; C6-C7-O8-C9 100°; C7-O8-C9-C10 -70°; hydrogen bond N2-H···O15 2.27 Å; hydrogen bond N4-H···O15 2.17 Å; hydrogen bond N14-H···O8 1.86 Å	3.0
4	C1-N2-C3-N4 -58°; N2-C3-N4-H24 -169°; N2-C3-C5-C6 -169°; C6-C7-O8-C9 78°; C7-O8-C9-C10 -165°; hydrogen bond N2-H···O15 2.10 Å; hydrogen bond N14-H···O8 1.96 Å	6.4
5	C1-N2-C3-N4 -78°; N2-C3-N4-H24 -63°; N2-C3-C5-C6 44°; C6-C7-O8-C9 127°; C7-O8-C9-C10 -169°; hydrogen bond N2-H···O8 2.19 Å; hydrogen bond N14-H···N11 2.09 Å	7.3

COCCC(=S)OCC=O

conformer	shape	energy above the lowest (kJ/mol)
1	C1-O2-C3-C4 -177°; O2-C3-C4-C5 59°; C3-C4-C5-S6 67°; C4-C5-O7-C8 175°; C5-O7-C8-C9 -70°	0.0
2	C1-O2-C3-C4 180°; O2-C3-C4-C5 -57°; C3-C4-C5-S6 128°; C4-C5-O7-C8 177°; C5-O7-C8-C9 -71°	3.0
3	C1-O2-C3-C4 180°; O2-C3-C4-C5 -179°; C3-C4-C5-S6 -98°; C4-C5-O7-C8 -172°; C5-O7-C8-C9 76°	4.5
4	C1-O2-C3-C4 178°; O2-C3-C4-C5 -60°; C3-C4-C5-S6 130°; C4-C5-O7-C8 -177°; C5-O7-C8-C9 76°	6.2
5	C1-O2-C3-C4 79°; O2-C3-C4-C5 -180°; C3-C4-C5-S6 -93°; C4-C5-O7-C8 -172°; C5-O7-C8-C9 77°	8.8

COC[C@](C)(c1cccc(C(=O)OC)c1)[C@H](O)NN

conformer	shape	energy above the lowest (kJ/mol)
1	C1-O2-C3-C4 -177°; O2-C3-C4-C5 -56°; C3-C4-C6-C7 169°; C9-C10-C11-O12 179°; C10-C11-O13-C14 180°	0.0
2	C1-O2-C3-C4 169°; O2-C3-C4-C5 -175°; C3-C4-C6-C7 -4°; C9-C10-C11-O12 177°; C10-C11-O13-C14 -180°; hydrogen bond O17-H···O2 1.90 Å	3.8
3	C1-O2-C3-C4 180°; O2-C3-C4-C5 -171°; C3-C4-C6-C7 109°; C9-C10-C11-O12 2°; C10-C11-O13-C14 -180°	5.7
4	C1-O2-C3-C4 -177°; O2-C3-C4-C5 -57°; C3-C4-C6-C7 135°; C9-C10-C11-O12 -2°; C10-C11-O13-C14 180°; hydrogen bond O17-H···O2 1.87 Å	6.4
5	C1-O2-C3-C4 178°; O2-C3-C4-C5 61°; C3-C4-C6-C7 -17°; C9-C10-C11-O12 -1°; C10-C11-O13-C14 179°	12.0